# Conformers (calculated, gas phase, atoms numbered as in the SMILES, hydrogens last, ±0.4 kJ/mol)

## C1CC[C@H]2COCCCO[C@H]2NC1

conformer	shape	energy above the lowest (kJ/mol)
1	differs in other angles	0.00
2	differs in other angles	0.39
3	differs in other angles	13.56
4	differs in other angles	17.63
5	differs in other angles	24.46

## CC(=O)CC(=O)SCC#N

conformer	shape	energy above the lowest (kJ/mol)
1	C1-C2-C4-C5 42°; C2-C4-C5-O6 -92°; C4-C5-S7-C8 -170°; C5-S7-C8-C9 73°	0.00
2	C1-C2-C4-C5 77°; C2-C4-C5-O6 -66°; C4-C5-S7-C8 179°; C5-S7-C8-C9 -80°	1.13
3	C1-C2-C4-C5 -77°; C2-C4-C5-O6 71°; C4-C5-S7-C8 178°; C5-S7-C8-C9 178°	3.54
4	C1-C2-C4-C5 -169°; C2-C4-C5-O6 83°; C4-C5-S7-C8 178°; C5-S7-C8-C9 84°	4.07

17
CC(=O)CC(=O)SCC#N conformer 1, 0.00 kJ/mol
C 0.709 1.250 1.619
C -0.663 0.680 1.837
O -1.062 0.307 2.913
C -1.588 0.597 0.615
C -0.846 0.130 -0.607
O -0.327 0.857 -1.415
S -0.718 -1.647 -0.697
C 0.467 -1.720 -2.061
C 1.799 -1.316 -1.622
N 2.841 -0.992 -1.243
H 1.316 0.535 1.059
H 0.660 2.158 1.019
H 1.177 1.445 2.578
H -1.967 1.598 0.408
H -2.410 -0.069 0.866
H 0.128 -1.063 -2.857
H 0.484 -2.749 -2.413

17
CC(=O)CC(=O)SCC#N conformer 2, 1.13 kJ/mol
C -0.302 1.563 2.360
C 0.150 0.146 2.161
O 1.069 -0.352 2.766
C -0.616 -0.677 1.123
C -0.167 -0.288 -0.268
O -0.357 0.796 -0.760
S 0.705 -1.588 -1.102
C 1.014 -0.722 -2.658
C -0.153 -0.725 -3.532
N -1.079 -0.741 -4.225
H -0.354 2.072 1.398
H -1.311 1.561 2.775
H 0.374 2.077 3.036
H -1.683 -0.463 1.183
H -0.430 -1.731 1.313
H 1.843 -1.231 -3.144
H 1.296 0.303 -2.428

17
CC(=O)CC(=O)SCC#N conformer 3, 3.54 kJ/mol
C 2.122 1.903 -0.524
C 0.927 1.439 -1.305
O 0.975 1.113 -2.466
C -0.404 1.388 -0.551
C -0.434 0.160 0.332
O 0.240 0.030 1.325
S -1.531 -1.095 -0.256
C -1.180 -2.307 1.047
C -2.013 -3.485 0.841
N -2.676 -4.417 0.677
H 3.022 1.781 -1.117
H 1.989 2.954 -0.266
H 2.192 1.349 0.412
H -1.212 1.368 -1.279
H -0.499 2.255 0.103
H -1.391 -1.860 2.015
H -0.128 -2.578 1.011

17
CC(=O)CC(=O)SCC#N conformer 4, 4.07 kJ/mol
C -2.875 -1.574 -0.472
C -1.805 -0.524 -0.361
O -2.002 0.642 -0.602
C -0.432 -1.028 0.076
C 0.484 0.119 0.416
O 0.487 0.667 1.486
S 1.541 0.605 -0.927
C 2.361 1.988 -0.103
C 3.486 1.558 0.720
N 4.384 1.212 1.360
H -3.776 -1.137 -0.889
H -3.087 -1.978 0.519
H -2.534 -2.402 -1.093
H -0.539 -1.657 0.960
H -0.022 -1.645 -0.727
H 2.708 2.665 -0.880
H 1.622 2.489 0.519

## O=C(NCF)OCc1ccccc1

conformer	shape	energy above the lowest (kJ/mol)
1	O1-C2-N3-C4 -12°; C2-N3-C4-F5 -85°; O1-C2-O6-C7 3°; C2-O6-C7-C8 89°; O6-C7-C8-C9 -91°	0.00
2	O1-C2-N3-C4 166°; C2-N3-C4-F5 -77°; O1-C2-O6-C7 -6°; C2-O6-C7-C8 -78°; O6-C7-C8-C9 -63°	5.52
3	O1-C2-N3-C4 -166°; C2-N3-C4-F5 75°; O1-C2-O6-C7 7°; C2-O6-C7-C8 76°; O6-C7-C8-C9 -141°	5.97
4	O1-C2-N3-C4 -165°; C2-N3-C4-F5 78°; O1-C2-O6-C7 2°; C2-O6-C7-C8 -179°; O6-C7-C8-C9 -73°	6.42

## CC(C)[C@H]1C(=O)N[C@H]1N(C)C

conformer	shape	energy above the lowest (kJ/mol)
1	C1-C2-C4-C5 85°; N7-C8-N9-C10 -56°	0.00
2	C1-C2-C4-C5 62°; N7-C8-N9-C10 -94°	0.02
3	C1-C2-C4-C5 -172°; N7-C8-N9-C10 -159°	4.74
4	C1-C2-C4-C5 -172°; N7-C8-N9-C10 -166°	9.48